Enthalpies of isomers of C7H11FO, calculated (isolated molecules, 298.15 K, from a machine-learned potential, ±0.19 kcal/mol):

{"isomer": "OC[C@H]1CCC=C[C@@H]1F", "relative_enthalpy_kcal_per_mol": 0.0}
{"isomer": "OC[C@H]1CCC=C[C@H]1F", "relative_enthalpy_kcal_per_mol": 0.0}